Computed acidities (isolated molecules, 298.15 K, ±0.5 kcal/mol):

O=C1CCC(CO)CC1

ion formed: atom | deprotonation enthalpy (kcal/mol)
O=C1[CH-]CC(CO)CC1: C | 364.7
O=C1CCC(C[O-])CC1: O | 368.5

O=C1CCC(Cl)CC1

O=C1[CH-]CC(Cl)CC1: C | 363.9

O=C1CCC(O)CC1

O=C1CCC([O-])CC1: O | 364.3
O=C1[CH-]CC(O)CC1: C | 364.9

O=C1CCC(O)CC1F

O=C1[CH-]CC(O)CC1F: C | 357.1
O=C1CCC([O-])CC1F: O | 358.5
O=C1CCC(O)C[C-]1F: C | 361.1

O=C1CCC(S)CC1S

O=C1CCC([S-])CC1S: S | 336.5
O=C1CCC(S)CC1[S-]: S | 336.9
O=C1CCC(S)C[C-]1S: C | 350.2

O=C1CCCCC1

O=C1[CH-]CCCC1: C | 369.3

O=C1CCCCC1F

O=C1[CH-]CCCC1F: C | 362.5
O=C1CCCC[C-]1F: C | 365.5

O=CC1CCC(=O)CC1

O=C[C-]1CCC(=O)CC1: C | 354.4
O=CC1C[CH-]C(=O)CC1: C | 361.5